Computed reaction enthalpies from bond strengths (gas phase, 298.15 K, bond dissociation enthalpies in kcal/mol, ±0.5 kcal/mol):

O=[N+]([O-])N1CCC(S)CC1 + chloromethane, CCl -> nitromethane, C[N+](=O)[O-] + SC1CCN(Cl)CC1
Broken: N-N in O=[N+]([O-])N1CCC(S)CC1 48.1, C-Cl in chloromethane, CCl 83.6
Formed: N-C in nitromethane, C[N+](=O)[O-] 60.5, N-Cl in SC1CCN(Cl)CC1 59.4
ΔH = 131.7 - 119.9 = 11.8 kcal/mol